## Electron affinities of radicals, computed (gas phase, 298.15 K, from a machine-learned potential, ±0.03 eV)

| radical | anion | electron affinity (eV) |
| --- | --- | --- |
| [CH2]C(=O)c1cnc(Cc2ccccc2)nc1 | [CH2-]C(=O)c1cnc(Cc2ccccc2)nc1 | 2.469 |